Isomers (calculated, gas phase, 298.15 K):

C12H11NO (±1 kJ/mol)

| isomer | relative enthalpy (kJ/mol) |
| --- | --- |
| C/C=C/[C@H](C=O)c1ccc(C#N)cc1 | 0 |
| C/C=C\[C@H](C=O)c1ccc(C#N)cc1 | 4 |

C18H33N (±3 kJ/mol)

| isomer | relative enthalpy (kJ/mol) |
| --- | --- |
| C1CC[C@@]2(CCCC3CCNCC3)CCCC[C@@H]2C1 | 0 |
| C1CCCN(CCC[C@]23CCCC[C@@H]2CCC3)CC1 | 61 |
| C1CC[C@H]2CCCC[C@H](NCC3CCCC3)[C@H]2CC1 | 64 |
| C1CCC[C@H]2CC(C[C@H]3CCCNCC3)C[C@@H]2CC1 | 69 |

C9H11ClN2O3S (±3 kJ/mol)

| isomer | relative enthalpy (kJ/mol) |
| --- | --- |
| CC(=O)NCNS(=O)(=O)c1cccc(Cl)c1 | 0 |
| CC(=O)Nc1cccc(S(=O)(=O)NCCl)c1 | 8 |
| COc1cnc(Cl)nc1OC[C@H]1COCS1 | 157 |

C7H14N2O2 (±0.9 kJ/mol)

| isomer | relative enthalpy (kJ/mol) |
| --- | --- |
| CC(C)CC(=O)O/N=C/CN | 0 |
| CC(C)CC(=O)O/N=C\CN | 6 |